Tautomeric equilibria, computed (gas phase, 298.15 K, ±0.7 kcal/mol):

| tautomer A | tautomer B | ΔH (A to B) (kcal/mol) | ΔG (A to B) (kcal/mol) |
| --- | --- | --- | --- |
| C=C(O)NCCc1cccc(OC(C)=O)c1 | CC(=O)NCCc1cccc(OC(C)=O)c1 | -27.4 | -27.6 |
| C=C(O)NCCc1cccc(OC(=C)O)c1 | CC(=O)NCCc1cccc(OC(C)=O)c1 | -52.3 | -53.3 |
| C=C(O)Oc1cccc(CCNC(C)=O)c1 | CC(=O)NCCc1cccc(OC(C)=O)c1 | -26.9 | -26.9 |
| C=C(O)Oc1cccc(CCN=C(C)O)c1 | CC(=O)NCCc1cccc(OC(C)=O)c1 | -40.1 | -41.1 |
| C#CC(O)=C(O)OCO | C#CC(O)C(=O)OCO | -20.6 | -20.5 |
| C#CC(=O)C(O)OCO | C#CC(O)C(=O)OCO | -13.6 | -13.2 |
| COC(=O)C1=CSC(=Cc2ccccc2)N1 | COC(=O)c1csc(Cc2ccccc2)n1 | -14.8 | -14.6 |
| 2-(2-oxopropyl)thiophene, CC(=O)Cc1cccs1 | C=C(O)Cc1cccs1 | 11.2 | 11.9 |
| CC(O)=Cc1cccs1 | C=C(O)Cc1cccs1 | 5.7 | 5.5 |